# Reaction enthalpies from bond strengths (computed, gas phase, 298.15 K, bond dissociation enthalpies in kcal/mol, ±0.6 kcal/mol)

COC(=O)CNC(=O)CC(N)=O + N -> NCC(N)=O + COC(=O)CNC=O: ΔH 15.6 kcal/mol
  broken: C-C in COC(=O)CNC(=O)CC(N)=O 87.5, N-H in N 107.2
  formed: C-N in NCC(N)=O 84.2, C-H in COC(=O)CNC=O 94.9